Calculated reaction enthalpies from bond strengths (gas phase, 298.15 K, bond dissociation enthalpies in kcal/mol, ±0.5 kcal/mol)

CC(C)(C)c1cscc1S + ClCl (chlorine) -> CCl (chloromethane) + CC(C)(Cl)c1cscc1S: ΔH -23.7 kcal/mol
  broken: C-C in CC(C)(C)c1cscc1S 77.7, Cl-Cl in ClCl (chlorine) 57.8
  formed: C-Cl in CCl (chloromethane) 83.6, C-Cl in CC(C)(Cl)c1cscc1S 75.6

CC(=O)C1CCCC1F + [H][H] (hydrogen) -> F (hydrogen fluoride) + CC(=O)C1CCCC1 (acetylcyclopentane): ΔH -16.3 kcal/mol
  broken: F-C in CC(=O)C1CCCC1F 112.9, H-H in [H][H] (hydrogen) 104.1
  formed: F-H in F (hydrogen fluoride) 136.3, C-H in CC(=O)C1CCCC1 (acetylcyclopentane) 97.0